Conformers of Cc1ccc(N(O)C(=O)O)cc1 (computed, gas phase, atoms numbered as in the SMILES, hydrogens last, ±0.4 kJ/mol):

{"conformer": "1", "shape": "C4-C5-N6-O7 -154°; C5-N6-O7-H18 -162°; C5-N6-C8-O9 161°; N6-C8-O10-H19 -180°; hydrogen bond O7-H···O9 1.91 Å", "energy_above_the_lowest_kj_per_mol": 0.00}
{"conformer": "2", "shape": "C4-C5-N6-O7 14°; C5-N6-O7-H18 95°; C5-N6-C8-O9 -29°; N6-C8-O10-H19 -9°; hydrogen bond O10-H···O7 1.90 Å", "energy_above_the_lowest_kj_per_mol": 8.04}
{"conformer": "3", "shape": "C4-C5-N6-O7 1°; C5-N6-O7-H18 -177°; C5-N6-C8-O9 2°; N6-C8-O10-H19 -179°", "energy_above_the_lowest_kj_per_mol": 9.98}
{"conformer": "4", "shape": "C4-C5-N6-O7 36°; C5-N6-O7-H18 -152°; C5-N6-C8-O9 152°; N6-C8-O10-H19 8°; hydrogen bond O7-H···O9 1.90 Å", "energy_above_the_lowest_kj_per_mol": 12.08}